Calculated reaction enthalpies from bond strengths (gas phase, 298.15 K, bond dissociation enthalpies in kJ/mol, ±2 kJ/mol)

Cc1ncc(N(C)C)cn1 + chlorine (ClCl) → hydrogen chloride (Cl) + CN(C)c1cnc(CCl)nc1; broken H-C in Cc1ncc(N(C)C)cn1 379, Cl-Cl in chlorine (ClCl) 242; formed H-Cl in hydrogen chloride (Cl) 431, C-Cl in CN(C)c1cnc(CCl)nc1 300; ΔH 621 - 731 = -110 kJ/mol

Clc1cnc(C2CC2)nc1 + hydrogen bromide (Br) → Clc1cnc(C2CC2)nc1Br + hydrogen ([H][H]); broken C-H in Clc1cnc(C2CC2)nc1 450, Br-H in hydrogen bromide (Br) 365; formed C-Br in Clc1cnc(C2CC2)nc1Br 299, H-H in hydrogen ([H][H]) 435; ΔH 815 - 734 = 81 kJ/mol

Clc1cncnc1 + methane (C) → Cc1ncc(Cl)cn1 + hydrogen ([H][H]); broken C-H in Clc1cncnc1 460, C-H in methane (C) 438; formed C-C in Cc1ncc(Cl)cn1 434, H-H in hydrogen ([H][H]) 435; ΔH 898 - 869 = 29 kJ/mol

Clc1ncc(-c2ccccc2)cn1 + hydrogen chloride (Cl) → Clc1ccc(-c2cnc(Cl)nc2)cc1 + hydrogen ([H][H]); broken C-H in Clc1ncc(-c2ccccc2)cn1 474, Cl-H in hydrogen chloride (Cl) 431; formed C-Cl in Clc1ccc(-c2cnc(Cl)nc2)cc1 406, H-H in hydrogen ([H][H]) 435; ΔH 905 - 841 = 64 kJ/mol